## Calculated interaction energies of C[NH3+] (methylammonium) and OO (hydrogen peroxide), H···O (gas phase, molecules kept rigid in the shapes that they have in contact, zero with the same shapes far apart, ±0.4 kJ/mol)

distance (Å)	interaction energy (kJ/mol)
1.39	-41.7
1.59	-71.4
1.79	-77.8
1.99	-74.4
2.19	-67.5
2.49	-56.4
2.79	-46.9
3.29	-35.3
3.79	-27.5
4.79	-18.1
5.79	-12.7
7.79	-7.3